Electron affinities of radicals, calculated (gas phase, 298.15 K, ±0.03 eV):

| radical | anion | electron affinity (eV) |
| --- | --- | --- |
| CC(C)(C)C1CCC(C[NH])CC1[N+](=O)[O-] | CC(C)(C)C1CCC(C[NH-])CC1[N+](=O)[O-] | 1.111 |
| COC(=O)[CH]OC(=O)OC | COC(=O)[CH-]OC(=O)OC | 1.756 |
| [O]c1cscc1-c1ccccc1 | [O-]c1cscc1-c1ccccc1 | 2.256 |
| [CH2]C(=O)C1C(F)(F)NC2SCCC21[N+](=O)[O-] | [CH2-]C(=O)C1C(F)(F)NC2SCCC21[N+](=O)[O-] | 2.732 |
| CC(=O)[C]1C(F)(F)NC2SCCC12[N+](=O)[O-] | CC(=O)[C-]1C(F)(F)NC2SCCC12[N+](=O)[O-] | 3.122 |
| CC(=O)C1C(F)(F)[N]C2SCCC21[N+](=O)[O-] | CC(=O)C1C(F)(F)[N-]C2SCCC21[N+](=O)[O-] | 3.208 |